# Calculated bonds broken and formed (isolated molecules, 298.15 K, bond dissociation enthalpies in kcal/mol, ±0.5 kcal/mol)

COCCCCCSC + S (hydrogen sulfide) -> COCCS + CCCSC
Broken: C-C in COCCCCCSC 89.9, S-H in S (hydrogen sulfide) 90.9
Formed: C-S in COCCS 75.9, C-H in CCCSC 101.4
ΔH = 180.8 - 177.3 = 3.5 kcal/mol